Calculated positions (bohr), relaxed molecules. Atoms in the order of the SMILES, hydrogens last

atom	x (bohr)	y (bohr)	z (bohr)
C1	-5.153	1.284	4.637
O2	-6.421	0.743	2.339
C3	-4.946	0.204	0.347
C4	-2.405	0.117	0.262
C5	-1.153	-0.504	-2.081
C6	1.365	-0.676	-2.495
C7	3.276	-0.252	-0.592
C8	5.810	-0.369	-0.905
C9	7.085	-0.952	-3.286
O10	9.371	-1.028	-3.488
H11	-6.614	1.662	6.021
H12	-4.021	-0.331	5.238
H13	-3.940	2.937	4.426
H14	-6.076	-0.185	-1.312
H15	-1.299	0.511	1.929
H16	-2.389	-0.867	-3.674
H17	1.970	-1.161	-4.384
H18	2.606	0.206	1.286
H19	7.053	-0.012	0.676
H20	5.886	-1.331	-4.943

Bonds of each atom but hydrogen, with their lengths:
C1: O2 2.680, H11 2.048, H12 2.062, H13 2.061
O2: C1 2.680, C3 2.537
C3: O2 2.537, C4 2.544, H14 2.045
C4: C3 2.544, C5 2.728, H15 2.039
C5: C4 2.728, C6 2.558, H16 2.049
C6: C5 2.558, C7 2.730, H17 2.042
C7: C6 2.730, C8 2.556, H18 2.046
C8: C7 2.556, C9 2.763, H19 2.043
C9: C8 2.763, O10 2.296, H20 2.080
O10: C9 2.296

Double bonds: C3=C4, C5=C6, C7=C8, C9=O10

SMILES: CO/C=C/C=C\C=C/C=O

atom	x (bohr)	y (bohr)	z (bohr)
C1	0.961	6.455	-0.648
C2	0.070	4.461	0.602
C3	1.099	1.833	0.303
N4	-0.937	0.215	-0.623
C5	-0.315	-2.271	-1.225
C6	-1.390	-3.611	-3.067
O7	-3.176	-2.413	-4.577
C8	-4.252	-3.807	-6.441
C9	-6.124	-2.244	-7.880
O10	-3.743	-5.980	-6.839
C11	2.103	0.880	2.811
C12	4.654	1.151	3.386
C13	5.604	0.396	5.716
C14	3.964	-0.647	7.479
Cl15	5.124	-1.606	10.385
C16	1.411	-0.942	6.946
C17	0.493	-0.175	4.609
H18	2.506	6.267	-1.975
H19	0.179	8.320	-0.371
H20	-1.476	4.660	1.930
H21	2.683	1.905	-1.034
H22	-1.950	1.060	-2.000
H23	1.064	-3.178	-0.023
H24	-1.020	-5.567	-3.471
H25	-5.167	-0.642	-8.744
H26	-7.004	-3.401	-9.323
H27	-7.547	-1.506	-6.593
H28	5.920	1.966	2.002
H29	7.584	0.602	6.163
H30	0.173	-1.768	8.340
H31	-1.486	-0.416	4.161

Bonds of each atom but hydrogen, with their lengths:
C1: C2 2.516, H18 2.045, H19 2.041
C2: C1 2.516, C3 2.838, H20 2.048
C3: C2 2.838, N4 2.761, C11 2.865, H21 2.074
N4: C3 2.761, C5 2.632, H22 1.907
C5: N4 2.632, C6 2.519, H23 2.042
C6: C5 2.519, O7 2.628, H24 2.031
O7: C6 2.628, C8 2.564
C8: O7 2.564, C9 2.832, O10 2.267
C9: C8 2.832, H25 2.056, H26 2.048, H27 2.056
O10: C8 2.267
C11: C3 2.865, C12 2.629, C17 2.634
C12: C11 2.629, C13 2.627, H28 2.045
C13: C12 2.627, C14 2.624, H29 2.040
C14: C13 2.624, Cl15 3.273, C16 2.625
Cl15: C14 3.273
C16: C14 2.625, C17 2.625, H30 2.039
C17: C11 2.634, C16 2.625, H31 2.043

Double bonds: C1=C2, C5=C6, C8=O10
Aromatic bonds: C11:C12, C11:C17, C12:C13, C13:C14, C14:C16, C16:C17

SMILES: C=C[C@H](N/C=C\OC(C)=O)c1ccc(Cl)cc1